Bond lengths and angles (computed, isolated molecules, atoms numbered as in the SMILES, hydrogens last)

CC(C)(CCCc1ccc2cncc(O)c2c1)c1ccnnn1

bond: length (Å)
- C1-C2: 1.534
- C2-C3: 1.527
- C2-C4: 1.539
- C4-C5: 1.526
- C5-C6: 1.530
- C6-C7: 1.512
- C7:C8: 1.417
- C8:C9: 1.370
- C9:C10: 1.413
- C10:C11: 1.416
- C11:N12: 1.312
- N12:C13: 1.357
- C13:C14: 1.374
- C14-O15: 1.360
- C14:C16: 1.422
- C16:C17: 1.415
- C2-C18: 1.514
- C18:C19: 1.386
- C19:C20: 1.381
- C20:N21: 1.335
- N21:N22: 1.320
- N22:N23: 1.314
- C17:C7: 1.377
- N23:C18: 1.343
- C16:C10: 1.415

angle: value (degrees)
- C1-C2-C3: 109.5
- C1-C2-C4: 108.5
- C1-C2-C18: 107.6
- C3-C2-C4: 110.8
- C3-C2-C18: 111.2
- C4-C2-C18: 109.2
- C2-C4-C5: 115.3
- C4-C5-C6: 112.2
- C5-C6-C7: 114.3
- C6-C7-C8: 119.1
- C6-C7-C17: 121.9
- C8-C7-C17: 119.0
- C7-C8-C9: 121.2
- C8-C9-C10: 120.3

CC(C)(CCCc1nccc2[nH]cnc12)c1ccncc1

bond: length (Å)
- C1-C2: 1.526
- C2-C3: 1.533
- C2-C4: 1.540
- C4-C5: 1.530
- C5-C6: 1.533
- C6-C7: 1.499
- C7:N8: 1.332
- N8:C9: 1.351
- C9:C10: 1.384
- C10:C11: 1.392
- C11:N12: 1.371
- N12:C13: 1.372
- C13:N14: 1.303
- N14:C15: 1.389
- C2-C16: 1.523
- C16:C17: 1.397
- C17:C18: 1.386
- C18:N19: 1.338
- N19:C20: 1.334
- C20:C21: 1.392
- C15:C7: 1.402
- C21:C16: 1.392
- C15:C11: 1.398

angle: value (degrees)
- C1-C2-C3: 108.5
- C1-C2-C4: 109.7
- C1-C2-C16: 112.1
- C3-C2-C4: 108.8
- C3-C2-C16: 108.9
- C4-C2-C16: 108.8
- C2-C4-C5: 114.3
- C4-C5-C6: 112.5
- C5-C6-C7: 111.1
- C6-C7-N8: 118.9
- C6-C7-C15: 121.1
- N8-C7-C15: 119.9
- C7-N8-C9: 119.4
- N8-C9-C10: 125.3

CC(C)(CCN)[C@H]1[C@H]([C@H](Br)CCc2nnsn2)S[C@]1(O)S(C)(=O)=O

bond: length (Å)
- C1-C2: 1.533
- C2-C3: 1.531
- C2-C4: 1.539
- C4-C5: 1.525
- C5-N6: 1.462
- C2-C7: 1.543
- C7-C8: 1.556
- C8-C9: 1.515
- C9-Br10: 1.961
- C9-C11: 1.520
- C11-C12: 1.527
- C12-C13: 1.496
- C13:N14: 1.372
- N14:N15: 1.297
- N15:S16: 1.647
- S16:N17: 1.616
- C8-S18: 1.834
- S18-C19: 1.814
- C19-O20: 1.394
- C19-S21: 1.820
- S21-C22: 1.762
- S21=O23: 1.437
- S21=O24: 1.434
- C19-C7: 1.562
- N17:C13: 1.320

angle: value (degrees)
- C1-C2-C3: 107.7
- C1-C2-C4: 109.0
- C1-C2-C7: 112.9
- C3-C2-C4: 109.4
- C3-C2-C7: 108.5
- C4-C2-C7: 109.3
- C2-C4-C5: 116.2
- C4-C5-N6: 108.6
- C2-C7-C8: 118.0
- C2-C7-C19: 117.5
- C8-C7-C19: 95.4
- C7-C8-C9: 114.0
- C7-C8-S18: 92.6
- C9-C8-S18: 111.5

CC(C)(CCN)[C@H]1[C@H]([C@H](Br)CCc2nnsn2)S[C@@]1(O)S(C)(=O)=O

bond: length (Å)
- C1-C2: 1.529
- C2-C3: 1.536
- C2-C4: 1.542
- C4-C5: 1.528
- C5-N6: 1.466
- C2-C7: 1.541
- C7-C8: 1.539
- C8-C9: 1.515
- C9-Br10: 1.960
- C9-C11: 1.519
- C11-C12: 1.526
- C12-C13: 1.494
- C13:N14: 1.372
- N14:N15: 1.295
- N15:S16: 1.653
- S16:N17: 1.616
- C8-S18: 1.836
- S18-C19: 1.839
- C19-O20: 1.388
- C19-S21: 1.823
- S21-C22: 1.765
- S21=O23: 1.433
- S21=O24: 1.433
- C19-C7: 1.555
- N17:C13: 1.320

angle: value (degrees)
- C1-C2-C3: 107.1
- C1-C2-C4: 107.9
- C1-C2-C7: 114.6
- C3-C2-C4: 111.0
- C3-C2-C7: 107.1
- C4-C2-C7: 109.2
- C2-C4-C5: 118.1
- C4-C5-N6: 112.5
- C2-C7-C8: 121.6
- C2-C7-C19: 125.4
- C8-C7-C19: 94.8
- C7-C8-C9: 121.1
- C7-C8-S18: 91.5
- C9-C8-S18: 115.8

CC(C)(CCN)[C@H]1[C@@H]([C@H](Br)CCc2nnsn2)S[C@]1(O)S(C)(=O)=O

bond: length (Å)
- C1-C2: 1.529
- C2-C3: 1.532
- C2-C4: 1.545
- C4-C5: 1.536
- C5-N6: 1.460
- C2-C7: 1.541
- C7-C8: 1.560
- C8-C9: 1.523
- C9-Br10: 1.972
- C9-C11: 1.519
- C11-C12: 1.533
- C12-C13: 1.491
- C13:N14: 1.374
- N14:N15: 1.295
- N15:S16: 1.652
- S16:N17: 1.615
- C8-S18: 1.837
- S18-C19: 1.823
- C19-O20: 1.392
- C19-S21: 1.834
- S21-C22: 1.764
- S21=O23: 1.432
- S21=O24: 1.444
- C19-C7: 1.554
- N17:C13: 1.322

angle: value (degrees)
- C1-C2-C3: 108.1
- C1-C2-C4: 109.4
- C1-C2-C7: 115.3
- C3-C2-C4: 111.1
- C3-C2-C7: 107.3
- C4-C2-C7: 105.7
- C2-C4-C5: 116.6
- C4-C5-N6: 116.8
- C2-C7-C8: 123.9
- C2-C7-C19: 123.3
- C8-C7-C19: 95.8
- C7-C8-C9: 122.6
- C7-C8-S18: 90.3
- C9-C8-S18: 113.1

CC(C)(CCN)c1ccc(NC(=O)[C@H]2CCNN2)c(C(F)(F)F)c1

bond: length (Å)
- C1-C2: 1.528
- C2-C3: 1.534
- C2-C4: 1.539
- C4-C5: 1.519
- C5-N6: 1.463
- C2-C7: 1.524
- C7:C8: 1.397
- C8:C9: 1.386
- C9:C10: 1.396
- C10-N11: 1.399
- N11-C12: 1.362
- C12=O13: 1.217
- C12-C14: 1.529
- C14-C15: 1.546
- C15-C16: 1.533
- C16-N17: 1.466
- N17-N18: 1.433
- C10:C19: 1.401
- C19-C20: 1.499
- C20-F21: 1.346
- C20-F22: 1.347
- C20-F23: 1.332
- C19:C24: 1.392
- C24:C7: 1.391
- N18-C14: 1.474

angle: value (degrees)
- C1-C2-C3: 108.0
- C1-C2-C4: 109.5
- C1-C2-C7: 112.2
- C3-C2-C4: 108.2
- C3-C2-C7: 108.7
- C4-C2-C7: 110.1
- C2-C4-C5: 115.3
- C4-C5-N6: 109.3
- C2-C7-C8: 120.2
- C2-C7-C24: 122.9
- C8-C7-C24: 116.9
- C7-C8-C9: 122.5
- C8-C9-C10: 120.1
- C9-C10-N11: 122.0